Bond strengths, calculated (gas phase, 298.15 K, machine-learned potential, ±0.02 eV)

**CC(=O)OC(C)CCl**

bond	radicals formed	bond dissociation enthalpy (eV)
C-Cl	[CH2]C(C)OC(C)=O + chlorine atom, [Cl]	3.682
C-C	C[CH]OC(C)=O + [CH2]Cl	3.782
C-O	CC([O])=O + C[CH]CCl	3.810
C-C	CC(=O)O[CH]CCl + methyl radical, [CH3]	3.835
C-C	methyl radical, [CH3] + CC(CCl)O[C]=O	4.099
C-H	C[C](CCl)OC(C)=O + hydrogen atom, [H]	4.208
C-H	CC(=O)OC(C)[CH]Cl + hydrogen atom, [H]	4.246
C-H	[CH2]C(=O)OC(C)CCl + hydrogen atom, [H]	4.275
C-O	acetyl radical, C[C]=O + CC([O])CCl	4.360
C-H	[CH2]C(CCl)OC(C)=O + hydrogen atom, [H]	4.479

**CC(=O)OC(C)CS**

bond	radicals formed	bond dissociation enthalpy (eV)
C-S	[CH2]C(C)OC(C)=O + sulfanyl radical, [SH]	3.292
C-C	C[CH]OC(C)=O + [CH2]S	3.604
S-H	CC(=O)OC(C)C[S] + hydrogen atom, [H]	3.784
C-C	CC(=O)O[CH]CS + methyl radical, [CH3]	3.862
C-O	CC([O])=O + C[CH]CS	3.866
C-C	methyl radical, [CH3] + CC(CS)O[C]=O	4.079
C-H	CC(=O)OC(C)[CH]S + hydrogen atom, [H]	4.115
C-H	C[C](CS)OC(C)=O + hydrogen atom, [H]	4.255
C-H	[CH2]C(=O)OC(C)CS + hydrogen atom, [H]	4.273
C-O	acetyl radical, C[C]=O + CC([O])CS	4.364
C-H	[CH2]C(CS)OC(C)=O + hydrogen atom, [H]	4.467